Effects of one substituent (calculated, isolated molecules, 298.15 K, from a machine-learned potential, ±2 kJ/mol):

Bond dissociation enthalpy:

| substituent | molecule | product | bond dissociation enthalpy (kJ/mol) |
| --- | --- | --- | --- |
| cyano | COS(=O)(=O)c1cccc(C#N)c1 | CO[S](=O)=O + N#Cc1c[c]ccc1 | 361.2 |
| fluoro | COS(=O)(=O)c1cccc(F)c1 | CO[S](=O)=O + Fc1c[c]ccc1 | 363.5 |
| methoxycarbonyl | COC(=O)c1cccc(S(=O)(=O)OC)c1 | COC(=O)c1c[c]ccc1 + CO[S](=O)=O | 365.7 |
| cyanomethyl | COS(=O)(=O)c1cccc(CC#N)c1 | CO[S](=O)=O + N#CCc1c[c]ccc1 | 366.0 |
| trifluoromethoxy | COS(=O)(=O)c1cccc(OC(F)(F)F)c1 | CO[S](=O)=O + FC(F)(F)Oc1c[c]ccc1 | 366.4 |
| methylsulfinyl | COS(=O)(=O)c1cccc(S(C)=O)c1 | CO[S](=O)=O + CS(=O)c1c[c]ccc1 | 366.9 |
| trifluoromethyl | COS(=O)(=O)c1cccc(C(F)(F)F)c1 | CO[S](=O)=O + FC(F)(F)c1c[c]ccc1 | 367.2 |
| formyl | COS(=O)(=O)c1cccc(C=O)c1 | CO[S](=O)=O + O=Cc1c[c]ccc1 | 367.4 |
| methylsulfonyl | COS(=O)(=O)c1cccc(S(C)(=O)=O)c1 | CO[S](=O)=O + CS(=O)(=O)c1c[c]ccc1 | 368.1 |
| mercapto | COS(=O)(=O)c1cccc(S)c1 | CO[S](=O)=O + Sc1c[c]ccc1 | 369.7 |
| difluoromethyl | COS(=O)(=O)c1cccc(C(F)F)c1 | CO[S](=O)=O + FC(F)c1c[c]ccc1 | 369.7 |
| silyl | COS(=O)(=O)c1cccc([SiH3])c1 | CO[S](=O)=O + [SiH3]c1c[c]ccc1 | 369.8 |
| hydroxymethyl | COS(=O)(=O)c1cccc(CO)c1 | CO[S](=O)=O + OCc1c[c]ccc1 | 369.9 |
| acetyl | COS(=O)(=O)c1cccc(C(C)=O)c1 | CO[S](=O)=O + CC(=O)c1c[c]ccc1 | 370.0 |
| fluoromethyl | COS(=O)(=O)c1cccc(CF)c1 | CO[S](=O)=O + FCc1c[c]ccc1 | 371.0 |
| hydroxy | COS(=O)(=O)c1cccc(O)c1 | CO[S](=O)=O + Oc1c[c]ccc1 | 371.1 |
| methoxymethyl | COCc1cccc(S(=O)(=O)OC)c1 | COCc1c[c]ccc1 + CO[S](=O)=O | 371.2 |
| dimethylphosphino | COS(=O)(=O)c1cccc(P(C)C)c1 | CO[S](=O)=O + CP(C)c1c[c]ccc1 | 371.2 |
| phenoxy | COS(=O)(=O)c1cccc(Oc2ccccc2)c1 | CO[S](=O)=O + [c]1cccc(Oc2ccccc2)c1 | 371.4 |
| propargyl | C#CCc1cccc(S(=O)(=O)OC)c1 | C#CCc1c[c]ccc1 + CO[S](=O)=O | 371.5 |
| oxiranyl | COS(=O)(=O)c1cccc(C2CO2)c1 | CO[S](=O)=O + [c]1cccc(C2CO2)c1 | 371.6 |
| chloromethyl | COS(=O)(=O)c1cccc(CCl)c1 | CO[S](=O)=O + ClCc1c[c]ccc1 | 371.7 |
| carbamoyl | COS(=O)(=O)c1cccc(C(N)=O)c1 | CO[S](=O)=O + NC(=O)c1c[c]ccc1 | 371.8 |
| 2-oxopropyl | COS(=O)(=O)c1cccc(CC(C)=O)c1 | CO[S](=O)=O + CC(=O)Cc1c[c]ccc1 | 372.1 |
| dihydroxyboryl | COS(=O)(=O)c1cccc(B(O)O)c1 | CO[S](=O)=O + OB(O)c1c[c]ccc1 | 372.1 |
| trimethylsilyl | COS(=O)(=O)c1cccc([Si](C)(C)C)c1 | CO[S](=O)=O + C[Si](C)(C)c1c[c]ccc1 | 372.2 |
| phenyl | COS(=O)(=O)c1cccc(-c2ccccc2)c1 | CO[S](=O)=O + [c]1cccc(-c2ccccc2)c1 | 372.5 |
| methyl | COS(=O)(=O)c1cccc(C)c1 | CO[S](=O)=O + Cc1c[c]ccc1 | 372.5 |
| isopropenyl | C=C(C)c1cccc(S(=O)(=O)OC)c1 | C=C(C)c1c[c]ccc1 + CO[S](=O)=O | 372.5 |
| 4-methylphenyl | COS(=O)(=O)c1cccc(-c2ccc(C)cc2)c1 | CO[S](=O)=O + Cc1ccc(-c2c[c]ccc2)cc1 | 372.7 |
| ethyl | CCc1cccc(S(=O)(=O)OC)c1 | CCc1c[c]ccc1 + CO[S](=O)=O | 372.9 |
| methoxy | COc1cccc(S(=O)(=O)OC)c1 | COc1c[c]ccc1 + CO[S](=O)=O | 373.4 |
| isopropyl | COS(=O)(=O)c1cccc(C(C)C)c1 | CO[S](=O)=O + CC(C)c1c[c]ccc1 | 373.4 |
| aminomethyl | COS(=O)(=O)c1cccc(CN)c1 | CO[S](=O)=O + NCc1c[c]ccc1 | 373.7 |
| 4-aminophenyl | COS(=O)(=O)c1cccc(-c2ccc(N)cc2)c1 | CO[S](=O)=O + Nc1ccc(-c2c[c]ccc2)cc1 | 373.9 |
| amino | COS(=O)(=O)c1cccc(N)c1 | CO[S](=O)=O + Nc1c[c]ccc1 | 373.9 |
| acetoxy | COS(=O)(=O)c1cccc(OC(C)=O)c1 | CO[S](=O)=O + CC(=O)Oc1c[c]ccc1 | 374.1 |
| benzyl | COS(=O)(=O)c1cccc(Cc2ccccc2)c1 | CO[S](=O)=O + [c]1cccc(Cc2ccccc2)c1 | 374.7 |
| dimethylamino | COS(=O)(=O)c1cccc(N(C)C)c1 | CO[S](=O)=O + CN(C)c1c[c]ccc1 | 375.4 |
| carboxymethyl | COS(=O)(=O)c1cccc(CC(=O)O)c1 | CO[S](=O)=O + O=C(O)Cc1c[c]ccc1 | 376.0 |

| substituent | molecule | product | bond dissociation enthalpy (kJ/mol) |
| --- | --- | --- | --- |
| bromo | BrCCCCCc1ccccc1 | [CH2]CBr + [CH2]CCc1ccccc1 | 366.0 |
| methylthio | CSCCCCCc1ccccc1 | [CH2]CSC + [CH2]CCc1ccccc1 | 369.0 |
| tert-butyl | CC(C)(C)CCCCCc1ccccc1 | [CH2]CC(C)(C)C + [CH2]CCc1ccccc1 | 369.5 |
| mercapto | SCCCCCc1ccccc1 | [CH2]CS + [CH2]CCc1ccccc1 | 369.8 |
| aminomethyl | NCCCCCCc1ccccc1 | [CH2]CCN + [CH2]CCc1ccccc1 | 370.7 |
| isopropyl | CC(C)CCCCCc1ccccc1 | [CH2]CC(C)C + [CH2]CCc1ccccc1 | 371.5 |
| dimethylamino | CN(C)CCCCCc1ccccc1 | [CH2]CN(C)C + [CH2]CCc1ccccc1 | 371.5 |
| methylsulfonyl | CS(=O)(=O)CCCCCc1ccccc1 | [CH2]CS(C)(=O)=O + [CH2]CCc1ccccc1 | 371.9 |
| ethyl | CCCCCCCc1ccccc1 | [CH2]CCC + [CH2]CCc1ccccc1 | 371.9 |
| chloro | ClCCCCCc1ccccc1 | [CH2]CCl + [CH2]CCc1ccccc1 | 372.7 |
| hydroxymethyl | OCCCCCCc1ccccc1 | [CH2]CCO + [CH2]CCc1ccccc1 | 373.0 |
| acetyl | CC(=O)CCCCCc1ccccc1 | [CH2]CC(C)=O + [CH2]CCc1ccccc1 | 373.3 |
| formyl | O=CCCCCCc1ccccc1 | [CH2]CC=O + [CH2]CCc1ccccc1 | 373.4 |
| cyclopropyl | c1ccc(CCCCCC2CC2)cc1 | [CH2]CCc1ccccc1 + [CH2]CC1CC1 | 373.5 |
| vinyl | C=CCCCCCc1ccccc1 | [CH2]CC=C + [CH2]CCc1ccccc1 | 373.6 |
| carboxy | O=C(O)CCCCCc1ccccc1 | [CH2]CC(=O)O + [CH2]CCc1ccccc1 | 375.5 |
| phenyl | c1ccc(CCCCCc2ccccc2)cc1 | [CH2]Cc1ccccc1 + [CH2]CCc1ccccc1 | 376.3 |
| methoxy | COCCCCCc1ccccc1 | [CH2]COC + [CH2]CCc1ccccc1 | 376.7 |
| methoxycarbonyl | COC(=O)CCCCCc1ccccc1 | [CH2]CC(=O)OC + [CH2]CCc1ccccc1 | 376.9 |
| ethynyl | C#CCCCCCc1ccccc1 | C#CC[CH2] + [CH2]CCc1ccccc1 | 377.8 |
| fluoro | FCCCCCc1ccccc1 | [CH2]CF + [CH2]CCc1ccccc1 | 377.8 |
| trifluoromethyl | FC(F)(F)CCCCCc1ccccc1 | [CH2]CC(F)(F)F + [CH2]CCc1ccccc1 | 377.9 |
| benzyl | c1ccc(CCCCCCc2ccccc2)cc1 | [CH2]CCc1ccccc1 + [CH2]CCc1ccccc1 | 378.9 |
| acetamido | CC(=O)NCCCCCc1ccccc1 | [CH2]CNC(C)=O + [CH2]CCc1ccccc1 | 379.1 |
| carbamoyl | NC(=O)CCCCCc1ccccc1 | [CH2]CC(N)=O + [CH2]CCc1ccccc1 | 380.0 |
| cyano | N#CCCCCCc1ccccc1 | [CH2]CC#N + [CH2]CCc1ccccc1 | 381.1 |
| nitro | O=[N+]([O-])CCCCCc1ccccc1 | [CH2]C[N+](=O)[O-] + [CH2]CCc1ccccc1 | 382.1 |
| acetoxy | CC(=O)OCCCCCc1ccccc1 | [CH2]COC(C)=O + [CH2]CCc1ccccc1 | 383.8 |

Proton affinity:

| substituent | molecule | product | proton affinity (kJ/mol) |
| --- | --- | --- | --- |
| H | CC(CO)C1CCC1 | CC(C[OH2+])C1CCC1 | 810.9 |
| chloro | OCC(CCl)C1CCC1 | [OH2+]CC(CCl)C1CCC1 | 818.7 |
| cyclobutyl | OCC(CC1CCC1)C1CCC1 | [OH2+]CC(CC1CCC1)C1CCC1 | 823.7 |
| 2-thienyl | OCC(Cc1cccs1)C1CCC1 | [OH2+]CC(Cc1cccs1)C1CCC1 | 833.9 |
| isopropenyl | C=C(C)CC(CO)C1CCC1 | C=C(C)CC(C[OH2+])C1CCC1 | 843.4 |
| 4-methylphenyl | Cc1ccc(CC(CO)C2CCC2)cc1 | Cc1ccc(CC(C[OH2+])C2CCC2)cc1 | 855.5 |